Bonds broken and formed (calculated, isolated molecules, 298.15 K, bond dissociation enthalpies in kcal/mol, ±0.5 kcal/mol):

CC(=O)CSSCCF + C -> CSCCF + CC(=O)CS: ΔH 9.5 kcal/mol
  broken: S-S in CC(=O)CSSCCF 65.9, C-H in C 104.7
  formed: S-C in CSCCF 73.4, S-H in CC(=O)CS 87.7

CC(=O)NCSSCN + C -> CNC(C)=O + CSSCN: ΔH 6.1 kcal/mol
  broken: N-C in CC(=O)NCSSCN 90.9, C-H in C 104.7
  formed: N-C in CNC(C)=O 94.3, C-H in CSSCN 95.2

CCCSSCC(=O)O + CCl -> CCCSSC + O=C(O)CCl: ΔH 2.5 kcal/mol
  broken: S-C in CCCSSCC(=O)O 53.1, C-Cl in CCl 83.6
  formed: S-C in CCCSSC 58.3, C-Cl in O=C(O)CCl 75.9

COC(=O)CSSC + [H][H] -> CO + CSSCC=O: ΔH 9.5 kcal/mol
  broken: O-C in COC(=O)CSSC 99.4, H-H in [H][H] 104.1
  formed: O-H in CO 104.7, C-H in CSSCC=O 89.3